Conformers, computed (isolated molecules, atoms numbered as in the SMILES, hydrogens last, machine-learned potential, ±0.1 kcal/mol)

CN([C@H]1Cc2csnc2C1)[C@H]1CC[C@H]2CCCC[C@H]2C1

| conformer | shape | ΔE (kcal/mol) |
| --- | --- | --- |
| 1 | C1-N2-C3-C4 -59°; C1-N2-C11-C12 169°; N2 on C11 equatorial; C15 on C14 axial; C18 on C19 equatorial; C13 on C14 equatorial; C20 on C19 axial | 0.00 |
| 2 | C1-N2-C3-C4 55°; C1-N2-C11-C12 82°; N2 on C11 equatorial; C15 on C14 axial; C18 on C19 equatorial; C13 on C14 equatorial; C20 on C19 axial | 0.17 |
| 3 | C1-N2-C3-C4 80°; C1-N2-C11-C12 -61°; N2 on C11 equatorial; C15 on C14 axial; C18 on C19 equatorial; C13 on C14 equatorial; C20 on C19 axial | 1.29 |
| 4 | C1-N2-C3-C4 159°; C1-N2-C11-C12 -144°; N2 on C11 equatorial; C15 on C14 axial; C18 on C19 equatorial; C13 on C14 equatorial; C20 on C19 axial | 2.86 |
| 5 | C1-N2-C3-C4 58°; C1-N2-C11-C12 -76° | 4.14 |

COc1ccc(COC(=O)OCCCl)cc1

| conformer | shape | ΔE (kcal/mol) |
| --- | --- | --- |
| 1 | C1-O2-C3-C4 -179°; C5-C6-C7-O8 103°; C6-C7-O8-C9 -79°; C7-O8-C9-O10 -7°; O8-C9-O11-C12 -179° | 0.00 |
| 2 | C1-O2-C3-C4 0°; C5-C6-C7-O8 105°; C6-C7-O8-C9 -80°; C7-O8-C9-O10 -5°; O8-C9-O11-C12 -179° | 0.05 |
| 3 | C1-O2-C3-C4 179°; C5-C6-C7-O8 -108°; C6-C7-O8-C9 76°; C7-O8-C9-O10 7°; O8-C9-O11-C12 178° | 0.38 |
| 4 | C1-O2-C3-C4 -180°; C5-C6-C7-O8 99°; C6-C7-O8-C9 -82°; C7-O8-C9-O10 -5°; O8-C9-O11-C12 -180° | 0.87 |
| 5 | C1-O2-C3-C4 0°; C5-C6-C7-O8 92°; C6-C7-O8-C9 179°; C7-O8-C9-O10 0°; O8-C9-O11-C12 179° | 0.98 |